Bond strengths, calculated (isolated molecules, 298.15 K, ±0.6 kcal/mol)

CC(=O)NC(CCC(N)=O)CCc1ccccc1

| bond | radicals formed | bond dissociation enthalpy (kcal/mol) |
| --- | --- | --- |
| C-C | methyl radical ([CH3]) + NC(=O)CCC(CCc1ccccc1)N[C]=O | 90.5 |
| C-N | acetyl radical (C[C]=O) + [NH]C(CCC(N)=O)CCc1ccccc1 | 102.4 |
| C-N | CC([NH])=O + NC(=O)CC[CH]CCc1ccccc1 | 100.8 |
| C-C | CC(=O)N[CH]CCc1ccccc1 + [CH2]CC(N)=O | 89.7 |
| C-C | [CH2]C(CCc1ccccc1)NC(C)=O + [CH2]C(N)=O | 91.5 |
| C-C | [CH2]CC(CCc1ccccc1)NC(C)=O + N[C]=O | 92.5 |
| C-N | CC(=O)NC(CC[C]=O)CCc1ccccc1 + amino radical ([NH2]) | 102.7 |
| C-C | CC(=O)N[CH]CCC(N)=O + [CH2]Cc1ccccc1 | 85.7 |
| C-C | [CH2]C(CCC(N)=O)NC(C)=O + benzyl radical ([CH2]c1ccccc1) | 79.3 |
| C-C | [CH2]CC(CCC(N)=O)NC(C)=O + phenyl radical ([c]1ccccc1) | 103.9 |
| C-H | [CH2]C(=O)NC(CCC(N)=O)CCc1ccccc1 + hydrogen atom ([H]) | 98.4 |
| N-H | CC(=O)[N]C(CCC(N)=O)CCc1ccccc1 + hydrogen atom ([H]) | 107.8 |
| C-H | CC(=O)N[C](CCC(N)=O)CCc1ccccc1 + hydrogen atom ([H]) | 95.2 |
| C-H | CC(=O)NC([CH]CC(N)=O)CCc1ccccc1 + hydrogen atom ([H]) | 99.2 |
| C-H | CC(=O)NC(C[CH]C(N)=O)CCc1ccccc1 + hydrogen atom ([H]) | 96.8 |
| N-H | CC(=O)NC(CCC([NH])=O)CCc1ccccc1 + hydrogen atom ([H]) | 112.5 |
| C-H | CC(=O)NC([CH]Cc1ccccc1)CCC(N)=O + hydrogen atom ([H]) | 99.5 |
| C-H | CC(=O)NC(C[CH]c1ccccc1)CCC(N)=O + hydrogen atom ([H]) | 90.9 |
| C-H | CC(=O)NC(CCC(N)=O)CCc1[c]cccc1 + hydrogen atom ([H]) | 113.2 |
| C-H | CC(=O)NC(CCC(N)=O)CCc1c[c]ccc1 + hydrogen atom ([H]) | 112.6 |
| C-H | CC(=O)NC(CCC(N)=O)CCc1cc[c]cc1 + hydrogen atom ([H]) | 113.0 |

CC(=O)NC(CCC1CC1)CC(N)=O

| bond | radicals formed | bond dissociation enthalpy (kcal/mol) |
| --- | --- | --- |
| C-C | methyl radical ([CH3]) + NC(=O)CC(CCC1CC1)N[C]=O | 88.4 |
| C-N | acetyl radical (C[C]=O) + [NH]C(CCC1CC1)CC(N)=O | 97.7 |
| C-N | CC([NH])=O + NC(=O)C[CH]CCC1CC1 | 99.1 |
| C-C | CC(=O)N[CH]CC(N)=O + [CH2]CC1CC1 | 83.3 |
| C-C | [CH2]C(CC(N)=O)NC(C)=O + [CH2]C1CC1 | 87.6 |
| C-C | [CH2]CC(CC(N)=O)NC(C)=O + [CH]1CC1 | 98.5 |
| C-C | CC(=O)N[CH]CCC1CC1 + [CH2]C(N)=O | 83.4 |
| C-C | [CH2]C(CCC1CC1)NC(C)=O + N[C]=O | 90.3 |
| C-N | CC(=O)NC(C[C]=O)CCC1CC1 + amino radical ([NH2]) | 100.4 |
| C-H | [CH2]C(=O)NC(CCC1CC1)CC(N)=O + hydrogen atom ([H]) | 98.4 |
| N-H | CC(=O)[N]C(CCC1CC1)CC(N)=O + hydrogen atom ([H]) | 110.1 |
| C-H | CC(=O)N[C](CCC1CC1)CC(N)=O + hydrogen atom ([H]) | 91.4 |
| C-H | CC(=O)NC([CH]CC1CC1)CC(N)=O + hydrogen atom ([H]) | 100.0 |
| C-H | CC(=O)NC(C[CH]C1CC1)CC(N)=O + hydrogen atom ([H]) | 95.9 |
| C-H | CC(=O)NC(CC[C]1CC1)CC(N)=O + hydrogen atom ([H]) | 106.2 |
| C-H | CC(=O)NC(CCC1[CH]C1)CC(N)=O + hydrogen atom ([H]) | 109.1 |
| C-H | CC(=O)NC([CH]C(N)=O)CCC1CC1 + hydrogen atom ([H]) | 95.9 |
| N-H | CC(=O)NC(CCC1CC1)CC([NH])=O + hydrogen atom ([H]) | 113.4 |

CC(=O)NC(CCCl)Cc1ccccc1

| bond | radicals formed | bond dissociation enthalpy (kcal/mol) |
| --- | --- | --- |
| C-C | methyl radical ([CH3]) + O=[C]NC(CCCl)Cc1ccccc1 | 88.4 |
| C-N | acetyl radical (C[C]=O) + [NH]C(CCCl)Cc1ccccc1 | 96.7 |
| C-N | CC([NH])=O + ClCC[CH]Cc1ccccc1 | 97.7 |
| C-C | CC(=O)N[CH]Cc1ccccc1 + [CH2]CCl | 84.3 |
| C-C | [CH2]C(Cc1ccccc1)NC(C)=O + [CH2]Cl | 90.1 |
| C-Cl | [CH2]CC(Cc1ccccc1)NC(C)=O + chlorine atom ([Cl]) | 85.6 |
| C-C | CC(=O)N[CH]CCCl + benzyl radical ([CH2]c1ccccc1) | 72.8 |
| C-C | [CH2]C(CCCl)NC(C)=O + phenyl radical ([c]1ccccc1) | 104.9 |
| C-H | [CH2]C(=O)NC(CCCl)Cc1ccccc1 + hydrogen atom ([H]) | 98.5 |
| N-H | CC(=O)[N]C(CCCl)Cc1ccccc1 + hydrogen atom ([H]) | 108.0 |
| C-H | CC(=O)N[C](CCCl)Cc1ccccc1 + hydrogen atom ([H]) | 94.9 |
| C-H | CC(=O)NC([CH]CCl)Cc1ccccc1 + hydrogen atom ([H]) | 98.9 |
| C-H | CC(=O)NC(C[CH]Cl)Cc1ccccc1 + hydrogen atom ([H]) | 98.0 |
| C-H | CC(=O)NC([CH]c1ccccc1)CCCl + hydrogen atom ([H]) | 90.6 |
| C-H | CC(=O)NC(CCCl)Cc1[c]cccc1 + hydrogen atom ([H]) | 113.1 |
| C-H | CC(=O)NC(CCCl)Cc1c[c]ccc1 + hydrogen atom ([H]) | 112.4 |
| C-H | CC(=O)NC(CCCl)Cc1cc[c]cc1 + hydrogen atom ([H]) | 112.9 |

CC(=O)NC(CCN(C)C)CC(=O)O

| bond | radicals formed | bond dissociation enthalpy (kcal/mol) |
| --- | --- | --- |
| C-C | methyl radical ([CH3]) + CN(C)CCC(CC(=O)O)N[C]=O | 88.3 |
| C-N | acetyl radical (C[C]=O) + CN(C)CCC([NH])CC(=O)O | 98.0 |
| C-N | CC([NH])=O + CN(C)CC[CH]CC(=O)O | 98.7 |
| C-C | CC(=O)N[CH]CC(=O)O + [CH2]CN(C)C | 85.0 |
| C-C | [CH2]C(CC(=O)O)NC(C)=O + [CH2]N(C)C | 83.5 |
| C-N | [CH2]CC(CC(=O)O)NC(C)=O + C[N]C | 81.9 |
| C-N | C[N]CCC(CC(=O)O)NC(C)=O + methyl radical ([CH3]) | 78.0 |
| C-C | CC(=O)N[CH]CCN(C)C + [CH2]C(=O)O | 79.3 |
| C-C | [CH2]C(CCN(C)C)NC(C)=O + O=[C]O | 94.3 |
| C-O | CC(=O)NC(C[C]=O)CCN(C)C + hydroxyl radical ([OH]) | 109.4 |
| C-H | [CH2]C(=O)NC(CCN(C)C)CC(=O)O + hydrogen atom ([H]) | 98.3 |
| N-H | CC(=O)[N]C(CCN(C)C)CC(=O)O + hydrogen atom ([H]) | 109.3 |
| C-H | CC(=O)N[C](CCN(C)C)CC(=O)O + hydrogen atom ([H]) | 89.6 |
| C-H | CC(=O)NC([CH]CN(C)C)CC(=O)O + hydrogen atom ([H]) | 99.2 |
| C-H | CC(=O)NC(C[CH]N(C)C)CC(=O)O + hydrogen atom ([H]) | 93.1 |
| C-H | [CH2]N(C)CCC(CC(=O)O)NC(C)=O + hydrogen atom ([H]) | 93.7 |
| C-H | CC(=O)NC([CH]C(=O)O)CCN(C)C + hydrogen atom ([H]) | 95.2 |
| O-H | CC(=O)NC(CCN(C)C)CC([O])=O + hydrogen atom ([H]) | 109.5 |

CC(=O)NC(CCN)CCS(C)(=O)=O

| bond | radicals formed | bond dissociation enthalpy (kcal/mol) |
| --- | --- | --- |
| C-C | methyl radical ([CH3]) + CS(=O)(=O)CCC(CCN)N[C]=O | 89.0 |
| C-N | acetyl radical (C[C]=O) + CS(=O)(=O)CCC([NH])CCN | 99.5 |
| C-N | CC([NH])=O + CS(=O)(=O)CC[CH]CCN | 99.2 |
| C-C | CC(=O)N[CH]CCS(C)(=O)=O + [CH2]CN | 88.8 |
| C-C | [CH2]C(CCS(C)(=O)=O)NC(C)=O + [CH2]N | 85.5 |
| C-N | [CH2]CC(CCS(C)(=O)=O)NC(C)=O + amino radical ([NH2]) | 88.0 |
| C-C | CC(=O)N[CH]CCN + [CH2]CS(C)(=O)=O | 83.2 |
| C-C | [CH2]C(CCN)NC(C)=O + [CH2]S(C)(=O)=O | 95.7 |
| C-S | [CH2]CC(CCN)NC(C)=O + C[S](=O)=O | 74.2 |
| C-S | CC(=O)NC(CCN)CC[S](=O)=O + methyl radical ([CH3]) | 72.3 |
| C-H | [CH2]C(=O)NC(CCN)CCS(C)(=O)=O + hydrogen atom ([H]) | 98.4 |
| N-H | CC(=O)[N]C(CCN)CCS(C)(=O)=O + hydrogen atom ([H]) | 108.7 |
| C-H | CC(=O)N[C](CCN)CCS(C)(=O)=O + hydrogen atom ([H]) | 94.4 |
| C-H | CC(=O)NC([CH]CN)CCS(C)(=O)=O + hydrogen atom ([H]) | 99.7 |
| C-H | CC(=O)NC(C[CH]N)CCS(C)(=O)=O + hydrogen atom ([H]) | 92.5 |
| N-H | CC(=O)NC(CC[NH])CCS(C)(=O)=O + hydrogen atom ([H]) | 99.8 |
| C-H | CC(=O)NC([CH]CS(C)(=O)=O)CCN + hydrogen atom ([H]) | 97.3 |
| C-H | CC(=O)NC(C[CH]S(C)(=O)=O)CCN + hydrogen atom ([H]) | 98.8 |
| C-H | [CH2]S(=O)(=O)CCC(CCN)NC(C)=O + hydrogen atom ([H]) | 103.3 |

CC(=O)NC(CCN)CN(C)C

| bond | radicals formed | bond dissociation enthalpy (kcal/mol) |
| --- | --- | --- |
| C-C | methyl radical ([CH3]) + CN(C)CC(CCN)N[C]=O | 86.8 |
| C-N | acetyl radical (C[C]=O) + CN(C)CC([NH])CCN | 97.3 |
| C-N | CC([NH])=O + CN(C)C[CH]CCN | 96.6 |
| C-C | CC(=O)N[CH]CN(C)C + [CH2]CN | 82.1 |
| C-C | [CH2]C(CN(C)C)NC(C)=O + [CH2]N | 83.5 |
| C-N | [CH2]CC(CN(C)C)NC(C)=O + amino radical ([NH2]) | 85.1 |
| C-C | CC(=O)N[CH]CCN + [CH2]N(C)C | 73.1 |
| C-N | [CH2]C(CCN)NC(C)=O + C[N]C | 79.6 |
| C-N | C[N]CC(CCN)NC(C)=O + methyl radical ([CH3]) | 76.7 |
| C-H | [CH2]C(=O)NC(CCN)CN(C)C + hydrogen atom ([H]) | 98.5 |
| N-H | CC(=O)[N]C(CCN)CN(C)C + hydrogen atom ([H]) | 107.3 |
| C-H | CC(=O)N[C](CCN)CN(C)C + hydrogen atom ([H]) | 92.0 |
| C-H | CC(=O)NC([CH]CN)CN(C)C + hydrogen atom ([H]) | 99.6 |
| C-H | CC(=O)NC(C[CH]N)CN(C)C + hydrogen atom ([H]) | 90.5 |
| N-H | CC(=O)NC(CC[NH])CN(C)C + hydrogen atom ([H]) | 99.9 |
| C-H | CC(=O)NC([CH]N(C)C)CCN + hydrogen atom ([H]) | 92.7 |
| C-H | [CH2]N(C)CC(CCN)NC(C)=O + hydrogen atom ([H]) | 91.8 |